## Electron affinities of radicals (calculated, gas phase, 298.15 K, ±0.5 kcal/mol)

radical,anion,electron affinity (kcal/mol)
C#CCOC(=O)NC[NH],C#CCOC(=O)NC[NH-],35.2
[S]COCC1CC1,[S-]COCC1CC1,52.5
C#CCOC(=O)[N]CN,C#CCOC(=O)[N-]CN,69.2
[C]#CCOC(=O)NCN,[C-]#CCOC(=O)NCN,79.0